Calculated positions (Å), relaxed molecules. Atoms in the order of the SMILES, hydrogens last

atom,x (Å),y (Å),z (Å)
C1,-4.530,-0.512,-0.518
C2,-3.430,-0.711,0.233
C3,-2.120,-0.354,-0.310
C4,-0.990,-0.210,0.408
C5,0.321,0.183,-0.106
C6,0.549,0.547,-1.444
C7,1.805,0.911,-1.881
C8,2.887,0.926,-0.993
O9,4.079,1.304,-1.523
C10,5.191,1.320,-0.649
C11,2.688,0.571,0.336
C12,1.412,0.208,0.761
B13,-3.603,-1.420,1.624
O14,-4.769,-1.258,2.306
O15,-2.654,-2.243,2.164
H16,-5.514,-0.757,-0.144
H17,-4.465,-0.094,-1.516
H18,-2.091,-0.161,-1.378
H19,-1.029,-0.365,1.481
H20,-0.268,0.552,-2.151
H21,1.979,1.196,-2.909
H22,6.036,1.641,-1.249
H23,5.387,0.327,-0.244
H24,5.038,2.024,0.171
H25,3.502,0.575,1.044
H26,1.264,-0.063,1.799
H27,-4.786,-1.796,3.100
H28,-1.890,-2.340,1.593

SMILES: C=C(/C=C/c1ccc(OC)cc1)B(O)O

---

atom,x (Å),y (Å),z (Å)
C1,-2.847,3.651,0.557
O2,-1.621,3.601,-0.145
C3,-1.151,2.372,-0.478
C4,0.055,2.355,-1.185
C5,0.611,1.151,-1.569
C6,-0.011,-0.062,-1.257
C7,0.619,-1.358,-1.657
O8,1.695,-1.725,-0.754
C9,1.316,-2.332,0.376
O10,0.180,-2.634,0.642
C11,2.501,-2.575,1.273
C12,2.180,-3.526,2.399
O13,2.943,-4.387,2.761
C14,-1.208,-0.032,-0.555
C15,-1.787,1.174,-0.164
H16,-2.773,3.140,1.517
H17,-3.053,4.703,0.722
H18,-3.654,3.209,-0.029
H19,0.528,3.297,-1.423
H20,1.543,1.147,-2.120
H21,1.110,-1.280,-2.623
H22,-0.109,-2.165,-1.676
H23,3.356,-2.933,0.706
H24,2.777,-1.610,1.709
H25,1.205,-3.381,2.887
H26,-1.691,-0.963,-0.293
H27,-2.717,1.162,0.382

SMILES: COc1ccc(COC(=O)CC=O)cc1

---

atom,x (Å),y (Å),z (Å)
O1,-0.594,2.301,-4.244
N2,0.371,2.110,-3.520
O3,1.528,2.369,-3.817
C4,0.124,1.527,-2.196
C5,1.200,1.308,-1.350
C6,0.959,0.757,-0.101
C7,-0.340,0.428,0.293
C8,-0.595,-0.164,1.661
C9,0.073,-1.496,1.850
N10,1.209,-1.724,2.379
O11,1.836,-0.550,2.782
C12,-0.682,-2.722,1.402
F13,-1.062,-2.589,0.125
F14,0.010,-3.842,1.512
F15,-1.803,-2.855,2.129
C16,-1.398,0.657,-0.584
C17,-1.175,1.210,-1.837
H18,2.195,1.568,-1.674
H19,1.782,0.578,0.577
H20,-0.221,0.508,2.432
H21,-1.666,-0.289,1.810
H22,2.641,-0.878,3.192
H23,-2.406,0.395,-0.289
H24,-1.982,1.394,-2.530

SMILES: O=[N+]([O-])c1ccc(C/C(=N\O)C(F)(F)F)cc1

---

atom,x (Å),y (Å),z (Å)
O1,-2.003,0.852,1.201
C2,-1.171,1.975,0.933
C3,0.079,1.943,1.754
C4,1.299,1.752,1.258
O5,1.525,1.660,-0.096
C6,2.396,0.616,-0.427
O7,1.930,-0.627,0.023
C8,0.712,-1.055,-0.441
C9,0.017,-0.463,-1.491
C10,-1.209,-0.999,-1.881
C11,-1.745,-2.102,-1.232
C12,-1.042,-2.680,-0.177
C13,0.180,-2.160,0.220
H14,-1.547,0.070,0.876
H15,-1.769,2.847,1.190
H16,-0.922,2.031,-0.128
H17,-0.015,2.037,2.828
H18,2.185,1.667,1.878
H19,3.364,0.738,0.059
H20,2.501,0.642,-1.511
H21,0.398,0.414,-1.991
H22,-1.749,-0.534,-2.693
H23,-2.701,-2.503,-1.536
H24,-1.451,-3.535,0.343
H25,0.737,-2.590,1.041

SMILES: OC/C=C\OCOc1ccccc1